## Isomers, calculated (isolated molecules, 298.15 K, ±1.2 kJ/mol)

### C9H15N

isomer: relative enthalpy (kJ/mol)
- N#CCCCCCC1CC1: 0
- CC#C/C=N\CC(C)(C)C: 89
- C=CCC/N=C/C1CCC1: 94
- CC#CC/N=C/C(C)(C)C: 98
- C#CC/C=N/CC(C)(C)C: 104
- C#CC/N=C/CC(C)(C)C: 116
- C(/CC1CC1)=N\CC1CC1: 130
- CN(C)CC#CCC1CC1: 198

### C12H18F3NO4

- CCO[C@@H]1C[C@H]1NC(=O)C1(OC(F)(F)F)CCOCC1: 0
- CCO[C@@H]1C[C@@H]1NC(=O)C1(OC(F)(F)F)CCOCC1: 3

### C10H19ClN4O2SSi

- C[C@@H](Cl)O[C@@H]1[C@H](CNc2nnns2)O[C@@H]1[Si](C)(C)C: 0
- C[C@@H](Cl)O[C@@H]1[C@@H](CNc2nnns2)O[C@@H]1[Si](C)(C)C: 0
- C[C@@H](Cl)O[C@@H]1[C@H](CNc2nnns2)O[C@H]1[Si](C)(C)C: 4
- C[C@@H](Cl)O[C@@H]1[C@H]([Si](C)(C)C)O[C@@H]1CNc1nnns1: 7

### C5H10S

- C[C@@H]1CCCS1: 0
- mercaptocyclopentane (SC1CCCC1): 15
- CCCC(C)=S: 52
- CC(C)(C)C=S: 55
- C/C=C(/C)SC: 63
- C=CC[C@@H](C)S: 67
- CC/C=C/CS: 68
- C=C[C@@H](C)CS: 69
- CC/C=C\SC: 74
- C=CCCSC: 86
- SCC1CCC1: 91
- CS[C@@H]1C[C@H]1C: 100

### C8H18N4O4S

- CN(C)[C@@H]1[C@H](N)NN[C@@H]1C(=O)OCS(C)(=O)=O: 0
- CN(C)[C@@H]1[C@@H](N)NN[C@H]1C(=O)OCS(C)(=O)=O: 1
- CN(C)[C@@H]1[C@@H](C(=O)OCS(C)(=O)=O)NN[C@@H]1N: 2
- CN(C)[C@H]1[C@@H](C(=O)OCS(C)(=O)=O)NN[C@@H]1N: 8

### C5H11NO2

- NCCC(=O)CCO: 0
- COC(=O)CN(C)C: 22
- OC[C@@H]1CNCCO1: 52
- CC(C)[C@@H](CO)N=O: 206